# Reaction enthalpies from bond strengths, calculated (gas phase, 298.15 K, bond dissociation enthalpies in kcal/mol, machine-learned potential, ±0.5 kcal/mol)

NCCS(=O)(=O)NCCO + ClCl (chlorine) → NCCl + O=S(=O)(CCl)NCCO: ΔH -18.7 kcal/mol
  broken: C-C in NCCS(=O)(=O)NCCO 87.8, Cl-Cl in ClCl (chlorine) 57.8
  formed: C-Cl in NCCl 81.9, C-Cl in O=S(=O)(CCl)NCCO 82.4

NCCS(=O)(=O)NCN + OO (hydrogen peroxide) → NCCS(=O)(=O)O + NCNO: ΔH -33.0 kcal/mol
  broken: S-N in NCCS(=O)(=O)NCN 75.4, O-O in OO (hydrogen peroxide) 50.1
  formed: S-O in NCCS(=O)(=O)O 94.9, N-O in NCNO 63.6

NCCS(=O)(=O)NCS + S (hydrogen sulfide) → O=S(=O)(CS)NCS + CN (methylamine): ΔH 7.3 kcal/mol
  broken: C-C in NCCS(=O)(=O)NCS 85.5, S-H in S (hydrogen sulfide) 90.9
  formed: C-S in O=S(=O)(CS)NCS 76.4, C-H in CN (methylamine) 92.7